**Enthalpies of isomers (calculated, isolated molecules, 298.15 K, machine-learned potential, ±1 kJ/mol)**

C6H8BrFO:

isomer: ΔH relative to the lowest isomer listed (kJ/mol)
- O=C1[C@H](CF)CC[C@@H]1Br: 1.4
- O=C1[C@H](CF)CC[C@H]1Br: 0.0

C13H11N5O:

- CN/C(=N/c1cnc2ncoc2n1)c1ccccc1: 2.5
- CN/C(=N\c1cnc2ncoc2n1)c1ccccc1: 0.0